# Enthalpies of isomers of C13H28N2O, calculated (isolated molecules, 298.15 K, from a machine-learned potential, ±1.1 kJ/mol)

{"isomer": "CN[C@@]1(C(C)(C)C)CCC[C@](CN)(CO)C1", "relative_enthalpy_kj_per_mol": 10.9}
{"isomer": "CN[C@@]1(C(C)(C)C)CCC[C@@](CN)(CO)C1", "relative_enthalpy_kj_per_mol": 0.0}